Electron affinities of radicals, computed (isolated molecules, 298.15 K, from a machine-learned potential, ±3 kJ/mol)

{"radical": "CCOC(=O)[C](N)Cc1ccccc1", "anion": "CCOC(=O)[C-](N)Cc1ccccc1", "electron_affinity_kj_per_mol": 109.4}
{"radical": "CCOC(=O)C([NH])Cc1ccccc1", "anion": "CCOC(=O)C([NH-])Cc1ccccc1", "electron_affinity_kj_per_mol": 133.9}
{"radical": "O=C(O)[CH]SC(=O)Cc1ccc(F)cc1", "anion": "O=C(O)[CH-]SC(=O)Cc1ccc(F)cc1", "electron_affinity_kj_per_mol": 225.9}
{"radical": "C#Cc1cccc(S(=O)(=O)NCOC([CH2])=O)c1", "anion": "C#Cc1cccc(S(=O)(=O)NCOC([CH2-])=O)c1", "electron_affinity_kj_per_mol": 245.5}
{"radical": "O=C(O)CSC(=O)[CH]c1ccc(F)cc1", "anion": "O=C(O)CSC(=O)[CH-]c1ccc(F)cc1", "electron_affinity_kj_per_mol": 302.3}
{"radical": "C#Cc1cccc(S(=O)(=O)[N]COC(C)=O)c1", "anion": "C#Cc1cccc(S(=O)(=O)[N-]COC(C)=O)c1", "electron_affinity_kj_per_mol": 359.8}
{"radical": "[C]#Cc1cccc(S(=O)(=O)NCOC(C)=O)c1", "anion": "[C-]#Cc1cccc(S(=O)(=O)NCOC(C)=O)c1", "electron_affinity_kj_per_mol": 365.4}
{"radical": "[O]C(=O)CSC(=O)Cc1ccc(F)cc1", "anion": "O=C([O-])CSC(=O)Cc1ccc(F)cc1", "electron_affinity_kj_per_mol": 377.5}